**Enthalpies of isomers, computed (gas phase, 298.15 K)**

C5H11NSi (±0.17 kcal/mol)

isomer	enthalpy above the lowest of these (kcal/mol)
CC/N=C\C=C/[SiH3]	6.2
CC/N=C\C=C\[SiH3]	4.0
CC/N=C/C=C\[SiH3]	1.2
CC/N=C/C=C/[SiH3]	0.0

C9H9NO5 (±0.2 kcal/mol)

isomer	enthalpy above the lowest of these (kcal/mol)
O=C[C@H](O)[C@@H](O)c1ccc([N+](=O)[O-])cc1	0.7
O=C[C@H](O)[C@H](O)c1ccc([N+](=O)[O-])cc1	0.0

C8H10F3NO2 (±0.2 kcal/mol)

isomer	enthalpy above the lowest of these (kcal/mol)
CC#CC/N=C(/COC(F)(F)F)OC	3.8
CC#CC/N=C(\COC(F)(F)F)OC	0.0

C11H11NS (±0.6 kcal/mol)

isomer	enthalpy above the lowest of these (kcal/mol)
C#C[C@H](C=C)N/C=C\c1cccs1	59.6
S/C=C/C=C/C=C/c1ccncc1	16.9
CSC/C=C/c1ccc(C#N)cc1	0.0

C9H9NO (±0.5 kcal/mol)

isomer	enthalpy above the lowest of these (kcal/mol)
C#CCc1cc(C2CC2)on1	91.9
CC#Cc1cc(C2CC2)on1	89.0
CC#Cc1cc(C2CC2)no1	88.2
C=CCc1cc(C#CC)on1	82.8
O=Cc1ccncc1C1CC1	31.7
O=Cc1cnccc1C1CC1	29.5
O=Cc1cncc(C2CC2)c1	28.6
C=Cc1cnccc1C(C)=O	19.4
C=Cc1ccncc1C(C)=O	18.3
C=Cc1cncc(C(C)=O)c1	15.5
Cc1ccc(C#N)cc1CO	6.9
C=Cc1ccccc1C(N)=O	0.0

C5H10O3 (±0.4 kcal/mol)

isomer	enthalpy above the lowest of these (kcal/mol)
COC(CC=O)OC	47.6
COC[C@H](O)CC=O	41.0
OCC[C@H]1COCO1	41.0
CC(=O)COCCO	37.8
O=CC[C@H](O)CCO	30.6
CO[C@H](O)CC(C)=O	26.3
CC(=O)O[C@H](C)CO	12.9
CC(C)(O)CC(=O)O	0.0